Conformers (computed, isolated molecules, atoms numbered as in the SMILES, hydrogens last, machine-learned potential, ±0.004 eV)

OB(O)c1cncc2ccc(F)cc12

| conformer | shape | relative energy (eV) |
| --- | --- | --- |
| 1 | H15-O1-B2-O3 -1°; O1-B2-O3-H16 0°; O1-B2-C4-C5 179° | 0.000 |
| 2 | H15-O1-B2-O3 173°; O1-B2-O3-H16 175°; O1-B2-C4-C5 133° | 0.026 |

OB(O)c1cnccc1CCN1CSCC[C@@H]2CCSCC[C@@H]21

| conformer | shape | relative energy (eV) |
| --- | --- | --- |
| 1 | H24-O1-B2-O3 171°; O1-B2-O3-H25 179°; O1-B2-C4-C5 134°; C8-C9-C10-C11 84°; C9-C10-C11-N12 65° | 0.000 |
| 2 | H24-O1-B2-O3 -176°; O1-B2-O3-H25 0°; O1-B2-C4-C5 28°; C8-C9-C10-C11 93°; C9-C10-C11-N12 -60° | 0.059 |
| 3 | H24-O1-B2-O3 1°; O1-B2-O3-H25 2°; O1-B2-C4-C5 9°; C8-C9-C10-C11 91°; C9-C10-C11-N12 -175° | 0.109 |
| 4 | H24-O1-B2-O3 -4°; O1-B2-O3-H25 -2°; O1-B2-C4-C5 141°; C8-C9-C10-C11 86°; C9-C10-C11-N12 58° | 0.246 |
| 5 | H24-O1-B2-O3 1°; O1-B2-O3-H25 -1°; O1-B2-C4-C5 -178°; C8-C9-C10-C11 -100°; C9-C10-C11-N12 60° | 0.248 |

OB(O)c1cnccc1CCN1CSCC[C@@H]2CCSCC[C@H]21

| conformer | shape | relative energy (eV) |
| --- | --- | --- |
| 1 | H24-O1-B2-O3 2°; O1-B2-O3-H25 -1°; O1-B2-C4-C5 175°; C8-C9-C10-C11 104°; C9-C10-C11-N12 -53° | 0.000 |
| 2 | H24-O1-B2-O3 1°; O1-B2-O3-H25 -1°; O1-B2-C4-C5 167°; C8-C9-C10-C11 109°; C9-C10-C11-N12 -57° | 0.012 |
| 3 | H24-O1-B2-O3 -179°; O1-B2-O3-H25 -179°; O1-B2-C4-C5 -84°; C8-C9-C10-C11 -102°; C9-C10-C11-N12 58° | 0.026 |
| 4 | H24-O1-B2-O3 1°; O1-B2-O3-H25 1°; O1-B2-C4-C5 -154°; C8-C9-C10-C11 -75°; C9-C10-C11-N12 -62° | 0.054 |
| 5 | H24-O1-B2-O3 1°; O1-B2-O3-H25 1°; O1-B2-C4-C5 14°; C8-C9-C10-C11 91°; C9-C10-C11-N12 177° | 0.114 |

OB(O)c1cnnnc1C(F)(F)NCN1CCCC1

| conformer | shape | relative energy (eV) |
| --- | --- | --- |
| 1 | H20-O1-B2-O3 0°; O1-B2-O3-H21 178°; O1-B2-C4-C5 24°; N8-C9-C10-F11 126°; C9-C10-N13-C14 65° | 0.000 |
| 2 | H20-O1-B2-O3 -5°; O1-B2-O3-H21 5°; O1-B2-C4-C5 77°; N8-C9-C10-F11 -169°; C9-C10-N13-C14 62° | 0.196 |
| 3 | H20-O1-B2-O3 -1°; O1-B2-O3-H21 6°; O1-B2-C4-C5 47°; N8-C9-C10-F11 -25°; C9-C10-N13-C14 -54°; hydrogen bond N13-H···O3 2.25 Å | 0.212 |
| 4 | H20-O1-B2-O3 -4°; O1-B2-O3-H21 177°; O1-B2-C4-C5 119°; N8-C9-C10-F11 29°; C9-C10-N13-C14 59°; hydrogen bond N13-H···O1 2.25 Å | 0.329 |
| 5 | H20-O1-B2-O3 -2°; O1-B2-O3-H21 4°; O1-B2-C4-C5 46°; N8-C9-C10-F11 -2°; C9-C10-N13-C14 75° | 0.445 |